**Calculated bond dissociation enthalpy by substituent (isolated molecules, 298.15 K, machine-learned potential, ±0.5 kcal/mol)**

{"substituent": "4-aminophenyl", "molecule": "CC(O)(O)c1ccc(N)cc1", "product": "[CH3] + Nc1ccc([C](O)O)cc1", "bond_dissociation_enthalpy_kcal_per_mol": 80.7}
{"substituent": "carboxymethyl", "molecule": "CC(O)(O)CC(=O)O", "product": "[CH3] + O=C(O)C[C](O)O", "bond_dissociation_enthalpy_kcal_per_mol": 88.3}
{"substituent": "cyclopropyl", "molecule": "CC(O)(O)C1CC1", "product": "[CH3] + O[C](O)C1CC1", "bond_dissociation_enthalpy_kcal_per_mol": 90.0}
{"substituent": "allyl", "molecule": "C=CCC(C)(O)O", "product": "C=CC[C](O)O + [CH3]", "bond_dissociation_enthalpy_kcal_per_mol": 89.5}
{"substituent": "2-furyl", "molecule": "CC(O)(O)c1ccco1", "product": "[CH3] + O[C](O)c1ccco1", "bond_dissociation_enthalpy_kcal_per_mol": 78.1}
{"substituent": "hydroxy", "molecule": "CC(O)(O)O", "product": "[CH3] + O[C](O)O", "bond_dissociation_enthalpy_kcal_per_mol": 90.9}
{"substituent": "hydroxymethyl", "molecule": "CC(O)(O)CO", "product": "[CH3] + OC[C](O)O", "bond_dissociation_enthalpy_kcal_per_mol": 91.7}
{"substituent": "methylthio", "molecule": "CSC(C)(O)O", "product": "CS[C](O)O + [CH3]", "bond_dissociation_enthalpy_kcal_per_mol": 86.5}
{"substituent": "dimethylphosphino", "molecule": "CP(C)C(C)(O)O", "product": "CP(C)[C](O)O + [CH3]", "bond_dissociation_enthalpy_kcal_per_mol": 84.4}
{"substituent": "2-hydroxyethyl", "molecule": "CC(O)(O)CCO", "product": "[CH3] + OCC[C](O)O", "bond_dissociation_enthalpy_kcal_per_mol": 88.2}
{"substituent": "propargyl", "molecule": "C#CCC(C)(O)O", "product": "C#CC[C](O)O + [CH3]", "bond_dissociation_enthalpy_kcal_per_mol": 89.2}
{"substituent": "trimethylsilyl", "molecule": "CC(O)(O)[Si](C)(C)C", "product": "[CH3] + C[Si](C)(C)[C](O)O", "bond_dissociation_enthalpy_kcal_per_mol": 84.2}
{"substituent": "4-chlorophenyl", "molecule": "CC(O)(O)c1ccc(Cl)cc1", "product": "[CH3] + O[C](O)c1ccc(Cl)cc1", "bond_dissociation_enthalpy_kcal_per_mol": 79.3}
{"substituent": "nitro", "molecule": "CC(O)(O)[N+](=O)[O-]", "product": "[CH3] + O=[N+]([O-])[C](O)O", "bond_dissociation_enthalpy_kcal_per_mol": 77.2}
{"substituent": "4-fluorophenyl", "molecule": "CC(O)(O)c1ccc(F)cc1", "product": "[CH3] + O[C](O)c1ccc(F)cc1", "bond_dissociation_enthalpy_kcal_per_mol": 80.5}
{"substituent": "dihydroxyboryl", "molecule": "CC(O)(O)B(O)O", "product": "[CH3] + OB(O)[C](O)O", "bond_dissociation_enthalpy_kcal_per_mol": 74.1}
{"substituent": "methoxymethyl", "molecule": "COCC(C)(O)O", "product": "COC[C](O)O + [CH3]", "bond_dissociation_enthalpy_kcal_per_mol": 89.3}
{"substituent": "fluoro", "molecule": "CC(O)(O)F", "product": "[CH3] + O[C](O)F", "bond_dissociation_enthalpy_kcal_per_mol": 95.8}
{"substituent": "benzyl", "molecule": "CC(O)(O)Cc1ccccc1", "product": "[CH3] + O[C](O)Cc1ccccc1", "bond_dissociation_enthalpy_kcal_per_mol": 90.6}
{"substituent": "methylsulfinyl", "molecule": "CS(=O)C(C)(O)O", "product": "CS(=O)[C](O)O + [CH3]", "bond_dissociation_enthalpy_kcal_per_mol": 88.9}
{"substituent": "ethyl", "molecule": "CCC(C)(O)O", "product": "CC[C](O)O + [CH3]", "bond_dissociation_enthalpy_kcal_per_mol": 89.2}
{"substituent": "chloro", "molecule": "CC(O)(O)Cl", "product": "[CH3] + O[C](O)Cl", "bond_dissociation_enthalpy_kcal_per_mol": 91.0}
{"substituent": "methylsulfonyl", "molecule": "CC(O)(O)S(C)(=O)=O", "product": "[CH3] + CS(=O)(=O)[C](O)O", "bond_dissociation_enthalpy_kcal_per_mol": 89.4}
{"substituent": "2-thienyl", "molecule": "CC(O)(O)c1cccs1", "product": "[CH3] + O[C](O)c1cccs1", "bond_dissociation_enthalpy_kcal_per_mol": 78.3}
{"substituent": "ethynyl", "molecule": "C#CC(C)(O)O", "product": "C#C[C](O)O + [CH3]", "bond_dissociation_enthalpy_kcal_per_mol": 80.1}
{"substituent": "acetamido", "molecule": "CC(=O)NC(C)(O)O", "product": "CC(=O)N[C](O)O + [CH3]", "bond_dissociation_enthalpy_kcal_per_mol": 87.6}
{"substituent": "4-(trifluoromethyl)phenyl", "molecule": "CC(O)(O)c1ccc(C(F)(F)F)cc1", "product": "[CH3] + O[C](O)c1ccc(C(F)(F)F)cc1", "bond_dissociation_enthalpy_kcal_per_mol": 78.3}
{"substituent": "propynyl", "molecule": "CC#CC(C)(O)O", "product": "CC#C[C](O)O + [CH3]", "bond_dissociation_enthalpy_kcal_per_mol": 80.9}
{"substituent": "methoxycarbonyl", "molecule": "COC(=O)C(C)(O)O", "product": "COC(=O)[C](O)O + [CH3]", "bond_dissociation_enthalpy_kcal_per_mol": 76.3}
{"substituent": "phenyl", "molecule": "CC(O)(O)c1ccccc1", "product": "[CH3] + O[C](O)c1ccccc1", "bond_dissociation_enthalpy_kcal_per_mol": 79.4}
{"substituent": "mercapto", "molecule": "CC(O)(O)S", "product": "[CH3] + O[C](O)S", "bond_dissociation_enthalpy_kcal_per_mol": 86.8}
{"substituent": "cyano", "molecule": "CC(O)(O)C#N", "product": "[CH3] + N#C[C](O)O", "bond_dissociation_enthalpy_kcal_per_mol": 83.2}
{"substituent": "dimethylamino", "molecule": "CN(C)C(C)(O)O", "product": "CN(C)[C](O)O + [CH3]", "bond_dissociation_enthalpy_kcal_per_mol": 87.3}
{"substituent": "fluoromethyl", "molecule": "CC(O)(O)CF", "product": "[CH3] + O[C](O)CF", "bond_dissociation_enthalpy_kcal_per_mol": 89.2}
{"substituent": "amino", "molecule": "CC(N)(O)O", "product": "[CH3] + N[C](O)O", "bond_dissociation_enthalpy_kcal_per_mol": 88.6}
{"substituent": "4-nitrophenyl", "molecule": "CC(O)(O)c1ccc([N+](=O)[O-])cc1", "product": "[CH3] + O=[N+]([O-])c1ccc([C](O)O)cc1", "bond_dissociation_enthalpy_kcal_per_mol": 76.2}
{"substituent": "carbamoyl", "molecule": "CC(O)(O)C(N)=O", "product": "[CH3] + NC(=O)[C](O)O", "bond_dissociation_enthalpy_kcal_per_mol": 79.4}
{"substituent": "4-cyanophenyl", "molecule": "CC(O)(O)c1ccc(C#N)cc1", "product": "[CH3] + N#Cc1ccc([C](O)O)cc1", "bond_dissociation_enthalpy_kcal_per_mol": 77.0}
{"substituent": "4-methoxyphenyl", "molecule": "COc1ccc(C(C)(O)O)cc1", "product": "COc1ccc([C](O)O)cc1 + [CH3]", "bond_dissociation_enthalpy_kcal_per_mol": 80.8}
{"substituent": "difluoromethyl", "molecule": "CC(O)(O)C(F)F", "product": "[CH3] + O[C](O)C(F)F", "bond_dissociation_enthalpy_kcal_per_mol": 90.1}